**Enthalpies of homolysis of CC(CCS(C)(=O)=O)[N+](=O)[O-] (computed, isolated molecules, 298.15 K, ±2 kJ/mol)**

bond: radicals formed; enthalpy of homolysis (kJ/mol)
C-H: [CH2]S(=O)(=O)CCC(C)[N+](=O)[O-] + [H] (hydrogen atom); 438.6
C-H: [CH2]C(CCS(C)(=O)=O)[N+](=O)[O-] + [H] (hydrogen atom); 431.8
C-H: CC(C[CH]S(C)(=O)=O)[N+](=O)[O-] + [H] (hydrogen atom); 416.0
C-H: CC([CH]CS(C)(=O)=O)[N+](=O)[O-] + [H] (hydrogen atom); 412.7
C-C: [CH2]C(C)[N+](=O)[O-] + [CH2]S(C)(=O)=O; 392.8
C-H: C[C](CCS(C)(=O)=O)[N+](=O)[O-] + [H] (hydrogen atom); 389.5
C-C: [CH3] (methyl radical) + CS(=O)(=O)CC[CH][N+](=O)[O-]; 372.2
C-C: C[CH][N+](=O)[O-] + [CH2]CS(C)(=O)=O; 358.5
C-S: CC(CC[S](=O)=O)[N+](=O)[O-] + [CH3] (methyl radical); 302.6
C-S: [CH2]CC(C)[N+](=O)[O-] + C[S](=O)=O; 301.1
C-N: C[CH]CCS(C)(=O)=O + O=[N+][O-]; 262.5